## Geometry and vibrations of FC(F)(F)O[C@H]1CCSC1, C5H7F3OS (computed, gas phase, Å, at the energy minimum)

Harmonic vibrations (cm^-1): 38, 63, 102, 146, 208, 316, 348, 446, 466, 521, 583, 629, 646, 696, 706, 754, 846, 893, 903, 928, 989, 1009, 1055, 1064, 1134, 1176, 1185, 1222, 1259, 1276, 1311, 1325, 1334, 1361, 1414, 1475, 1490, 1502, 3062, 3075, 3082, 3101, 3121, 3142, 3150
Zero-point energy: 78.0 kcal/mol
Entropy at 298.15 K (vibrations below 60 cm^-1 counted as 60): 404.2 J/(mol K)
Rotational constants (GHz): 2.364, 0.677, 0.639

17
FC(F)(F)O[C@H]1CCSC1 C5H7F3OS
C -0.3165 -0.0385 -0.4392
H -2.1530 -1.0052 0.1041
H -1.8092 0.4497 1.0549
H -0.7634 0.2294 -1.3955
S -0.5272 -1.4529 1.8379
H 1.5093 -0.9483 -1.1527
F -1.1758 2.5747 -0.1628
C 1.0143 -1.5838 0.8745
H 1.7537 -0.8961 1.2775
F 0.2594 2.3861 -1.7429
H 0.1111 -2.0335 -1.0301
C 0.1071 2.2793 -0.4154
O 0.4648 1.0794 0.0455
F 0.8650 3.1934 0.1604
C -1.3687 -0.4254 0.5875
C 0.6391 -1.2078 -0.5521
H 1.3900 -2.6005 0.9485